Relaxed molecules: calculated positions (Å); atoms in the order of the SMILES, hydrogens last

C=CC[C@H](O)CC(=O)CCOC:

atom x y z
C1 4.166 2.113 -0.084
C2 3.739 0.930 0.354
C3 2.683 0.118 -0.326
C4 1.493 -0.164 0.577
O5 1.964 -0.949 1.660
C6 0.391 -0.888 -0.176
C7 -0.810 -1.207 0.673
O8 -0.840 -0.992 1.869
C9 -2.022 -1.789 -0.026
C10 -3.109 -0.736 -0.098
O11 -2.611 0.339 -0.864
C12 -3.550 1.388 -0.955
H13 3.766 2.555 -0.987
H14 4.927 2.669 0.443
H15 4.153 0.509 1.263
H16 2.339 0.636 -1.224
H17 3.094 -0.848 -0.633
H18 1.096 0.786 0.954
H19 1.217 -1.048 2.258
H20 0.034 -0.296 -1.024
H21 0.772 -1.829 -0.587
H22 -2.380 -2.634 0.560
H23 -1.769 -2.126 -1.030
H24 -4.013 -1.147 -0.561
H25 -3.361 -0.396 0.913
H26 -4.470 1.049 -1.441
H27 -3.100 2.178 -1.548
H28 -3.800 1.778 0.036

C4 [C@H]: H18, O5, C6 anticlockwise seen from C3

COP(=O)(OC)OCBr:

atom x y z
C1 -2.251 -0.331 -0.086
O2 -1.114 0.383 -0.601
P3 0.290 0.151 0.060
O4 0.288 0.040 1.513
O5 1.148 1.283 -0.593
C6 0.895 2.638 -0.190
O7 0.911 -1.112 -0.683
C8 1.314 -2.226 0.054
Br9 -0.088 -3.581 0.111
H10 -2.180 -1.382 -0.357
H11 -2.296 -0.228 0.995
H12 -3.123 0.116 -0.548
H13 -0.075 2.959 -0.564
H14 0.927 2.719 0.893
H15 1.681 3.236 -0.634
H16 1.526 -1.974 1.087
H17 2.147 -2.688 -0.457